# Computed geometry (gas phase, Å, at the energy minimum)

41
C14H25NS
C 1.028 -1.409 -0.113
H 0.633 -4.569 1.350
H 1.735 -3.398 -0.505
H -1.330 -2.260 -1.220
N -0.723 2.828 -1.720
C -0.638 1.991 -0.537
S -1.546 0.465 -0.901
C 1.354 -2.832 0.350
H 0.460 1.372 1.896
C -2.090 -1.654 0.711
H -0.584 4.669 -0.656
C -1.223 -0.390 0.675
C 0.223 -3.617 1.004
H -0.255 4.735 -2.394
H 2.604 2.854 0.203
H -1.657 -4.565 0.718
C 0.818 1.713 -0.187
H 0.467 -1.420 -1.045
H -1.695 2.938 -1.982
H -0.102 -3.098 1.909
H 1.977 -0.923 -0.357
C -1.809 -2.722 -0.358
H 1.829 4.927 -1.017
C 1.546 3.042 0.010
C 0.926 0.840 1.058
H -1.118 2.461 0.340
H -1.605 0.272 1.459
C 1.367 3.955 -1.197
H 1.145 3.536 0.902
H 2.176 -2.778 1.069
H -0.679 -4.514 -0.729
H -2.761 -3.105 -0.727
C -0.112 4.135 -1.496
H 1.255 1.196 -1.047
H 1.982 0.719 1.313
C 0.288 -0.548 0.925
C -0.993 -3.922 0.135
H -3.123 -1.317 0.615
H 1.849 3.511 -2.070
H -2.006 -2.094 1.708
H 0.386 -1.026 1.906

Structure: C1CCC[C@@H]2S[C@@H]3NCCC[C@H]3C[C@@H]2CC1

41
C14H25NS
C -0.313 -0.703 0.870
C 1.218 1.363 0.658
H 2.194 2.904 1.764
H 0.805 -1.741 -3.452
H -2.310 -0.719 0.086
N 0.670 -0.735 -3.461
H 1.575 0.012 4.734
C 0.328 -0.303 -2.115
H -0.240 -1.795 0.909
H 1.709 1.741 -0.240
H -0.660 -0.266 4.324
C -0.835 -0.204 2.219
C 1.089 -0.169 0.544
H 1.796 -0.629 1.233
C 1.450 1.569 3.257
H -0.423 0.696 -4.481
C -1.006 -0.847 -1.607
H -0.089 -0.768 -5.394
H -0.976 0.879 2.169
H -3.055 -0.910 -2.277
H -1.839 -0.620 2.344
C -2.107 -0.476 -2.601
H 3.021 1.365 1.812
H 0.282 0.793 -2.128
C -1.757 -0.928 -4.014
H 0.070 -1.642 3.538
H 2.102 2.078 3.969
H 2.116 -0.478 3.163
H -2.237 0.612 -2.589
H -1.436 0.756 -0.254
H -0.910 -1.939 -1.573
H 0.475 2.057 3.349
S 1.698 -0.809 -1.047
C 2.031 1.828 1.865
H 0.229 1.826 0.684
C -1.330 -0.334 -0.211
H -1.741 -2.021 -4.054
H -2.513 -0.590 -4.725
C 1.339 0.095 3.672
C -0.384 -0.395 -4.414
C -0.038 -0.556 3.474

Structure: C1CCC[C@@H]2S[C@H]3NCCC[C@@H]3C[C@@H]2CC1

57
C19H33N3O2
H -0.250 2.220 1.778
C 0.023 -1.888 0.799
C -0.005 -0.614 1.640
H -2.464 3.156 -1.004
C 1.400 -0.087 1.907
C 0.820 2.378 1.913
H 2.756 -1.831 0.588
H -4.964 0.392 -1.634
H 0.942 1.935 4.656
H -3.933 0.078 -4.064
C 3.153 -0.754 -1.235
H -1.482 -1.191 -4.488
C 1.468 1.232 2.687
H -1.880 0.376 -5.246
C -0.399 -0.182 -2.244
H -4.725 1.180 -0.073
H 3.024 2.486 3.513
H -0.992 -2.115 0.460
H 0.589 -5.115 1.491
H 2.620 -2.158 -2.626
H -2.434 2.210 0.482
H 4.087 -0.360 -0.835
C -1.135 0.630 -3.200
H 3.827 -2.649 -1.643
H -0.510 -0.821 2.581
H 0.948 3.312 2.463
H 3.475 1.690 1.998
C 0.768 1.057 4.034
H 1.949 -0.842 2.483
C -1.849 -0.183 -4.308
H -2.826 2.001 -3.207
H -1.108 2.069 -0.673
C 0.203 -0.856 -1.442
C 0.899 -1.689 -0.462
H -0.310 0.941 3.920
H 1.096 -2.663 -0.916
N 3.453 -1.852 -2.141
N 0.439 -4.285 0.944
H 1.150 0.183 4.566
H -4.784 2.151 -1.542
N -3.100 -0.115 -3.523
H -0.094 -4.374 0.099
C -4.441 1.202 -1.125
H 2.681 0.046 -1.803
H -0.574 0.142 1.095
C 2.939 1.563 2.937
H 1.278 2.491 0.931
C -2.188 2.187 -0.580
C 2.253 -1.089 -0.053
H 3.423 0.765 3.503
O 2.076 0.110 0.665
H -0.514 1.452 -3.551
C -2.933 1.061 -1.284
C 0.481 -3.094 1.613
C -2.573 1.033 -2.751
H -2.621 0.103 -0.858
O 0.866 -3.025 2.764

Structure: CC(C)[C@@H]1NC[C@@H]1C#C[C@@H]1[C@@H](C(N)=O)C[C@H](C(C)(C)C)O[C@@H]1CN

29
C12H15NO
C 2.144 0.205 1.177
C -0.250 1.557 0.871
C -1.848 -3.013 -2.862
H 1.133 -1.462 0.292
H -0.343 -1.470 -3.390
H -3.037 -1.413 -1.888
C 2.045 1.537 1.588
H -1.182 2.095 0.752
H -1.981 -1.198 -4.154
C -1.404 -1.664 -3.370
C -2.025 -1.793 -2.016
O 3.174 2.076 2.125
H 4.073 3.664 2.954
H 2.342 3.543 3.334
H 2.866 4.088 1.722
C 1.051 -0.436 0.625
H 3.090 -0.303 1.299
H -2.152 0.205 -0.421
C -0.168 0.232 0.470
H -1.225 -2.281 1.178
C -1.806 -1.789 0.410
C -1.359 -0.455 -0.085
H -2.870 -1.994 0.414
C 0.844 2.220 1.430
H -2.725 -3.463 -3.301
N -1.151 -1.660 -0.885
H 0.743 3.251 1.729
H -1.075 -3.698 -2.550
C 3.095 3.420 2.554

Structure: COc1ccc([C@@H]2C[N@@]2C2CC2)cc1

29
C12H15NO
H 0.721 1.360 1.124
C 0.025 -2.509 -0.594
H -0.357 4.025 2.243
C 0.206 2.720 -1.090
H 2.253 -3.967 -0.272
H 1.231 2.400 -0.943
C -0.079 2.084 1.252
C 0.696 -0.320 -1.335
C -0.509 0.228 -0.916
H -1.749 1.865 -1.626
H -1.920 -2.637 0.281
H 1.438 0.313 -1.802
H 0.080 3.601 -1.704
C -1.195 -1.975 -0.170
C -0.841 1.670 -1.068
H 1.351 -5.466 -0.582
H 1.565 -4.278 -1.886
C 0.975 -1.680 -1.179
H -2.016 2.168 2.287
C 0.025 3.030 2.408
C -0.980 1.904 2.432
O 0.186 -3.845 -0.397
C 1.414 -4.408 -0.813
N -0.685 2.612 0.061
H -2.397 -0.221 0.004
H -0.796 1.066 3.087
C -1.452 -0.628 -0.332
H 1.922 -2.067 -1.520
H 0.889 2.957 3.049

Structure: COc1ccc([C@@H]2C[N@]2C2CC2)cc1

26
C10H10N4O2
C 0.771 3.414 0.118
O -2.407 -1.395 1.193
H 2.642 3.714 1.125
H -0.981 2.841 -0.981
N -1.903 -2.562 3.398
C 1.808 0.949 -0.650
N -1.292 -3.021 2.401
C 2.566 1.810 0.132
H 2.202 -0.012 -0.952
C -1.629 -2.323 1.219
N -2.398 -2.223 4.344
O 0.821 -2.158 -1.427
C 0.522 1.314 -1.055
C -0.921 -2.888 0.020
C 0.013 2.550 -0.666
C -0.233 -1.868 -0.887
H -1.676 -3.401 -0.580
C -0.311 0.364 -1.876
C 2.050 3.044 0.519
H -1.125 0.901 -2.359
H 0.366 4.372 0.413
H 3.563 1.523 0.436
H -1.681 -0.516 -0.483
H -0.174 -3.614 0.321
H 0.297 -0.108 -2.644
N -0.890 -0.707 -1.079

Structure: [N-]=[N+]=NC(=O)CC(=O)NCc1ccccc1